**Bond strengths, calculated (gas phase, 298.15 K, ±2 kJ/mol)**

**c1nc2c(s1)SCCC2**

bond	radicals formed	bond dissociation enthalpy (kJ/mol)
C-H	[CH]1CCSc2scnc21 + hydrogen atom ([H])	360
C-H	[CH]1CCc2ncsc2S1 + hydrogen atom ([H])	389
C-H	[CH]1CSc2scnc2C1 + hydrogen atom ([H])	411
C-H	[c]1nc2c(s1)SCCC2 + hydrogen atom ([H])	464

**c1nc2cnncc2s1**

bond	radicals formed	bond dissociation enthalpy (kJ/mol)
C-H	[c]1nncc2ncsc12 + hydrogen atom ([H])	453
C-H	[c]1nncc2scnc12 + hydrogen atom ([H])	456
C-H	[c]1nc2cnncc2s1 + hydrogen atom ([H])	466

**c1ncc2c(n1)CCS2**

bond	radicals formed	bond dissociation enthalpy (kJ/mol)
C-H	[CH]1CSc2cncnc21 + hydrogen atom ([H])	359
C-H	[CH]1Cc2ncncc2S1 + hydrogen atom ([H])	382
C-H	[c]1ncnc2c1SCC2 + hydrogen atom ([H])	449
C-H	[c]1ncc2c(n1)CCS2 + hydrogen atom ([H])	458

**c1ncc2c(n1)NCC2**

bond	radicals formed	bond dissociation enthalpy (kJ/mol)
C-H	[CH]1CNc2ncncc21 + hydrogen atom ([H])	355
C-H	[CH]1Cc2cncnc2N1 + hydrogen atom ([H])	381
N-H	c1ncc2c(n1)[N]CC2 + hydrogen atom ([H])	394
C-H	[c]1ncnc2c1CCN2 + hydrogen atom ([H])	448
C-H	[c]1ncc2c(n1)NCC2 + hydrogen atom ([H])	454